Geometry and vibrations (calculated, isolated molecules, Å, at the energy minimum)

C[Si](C)(C)C[Si](C)(C)[C@H]1NC[C@]2(C(N)=O)CCCCS[C@@H]12, C15H32N2OSSi2:

Harmonic vibrations (cm^-1): 25, 37, 48, 57, 84, 92, 106, 118, 132, 141, 142, 150, 162, 165, 167, 177, 186, 193, 202, 204, 217, 227, 237, 242, 254, 283, 292, 304, 313, 326, 342, 354, 363, 388, 431, 455, 473, 524, 559, 587, 601, 627, 644, 669, 674, 676, 691, 696, 697, 701, 708, 713, 745, 758, 769, 777, 789, 806, 808, 823, 833, 839, 854, 861, 866, 884, 892, 911, 948, 956, 985, 1002, 1013, 1050, 1059, 1077, 1086, 1105, 1117, 1131, 1147, 1176, 1196, 1226, 1236, 1245, 1269, 1281, 1285, 1287, 1288, 1290, 1294, 1297, 1310, 1318, 1342, 1350, 1379, 1393, 1400, 1401, 1409, 1428, 1454, 1457, 1461, 1462, 1463, 1464, 1466, 1472, 1475, 1475, 1478, 1481, 1489, 1505, 1510, 1609, 1740, 2901, 2969, 2994, 3012, 3018, 3024, 3024, 3024, 3026, 3030, 3031, 3034, 3043, 3063, 3070, 3089, 3091, 3098, 3102, 3102, 3105, 3107, 3107, 3108, 3110, 3111, 3117, 3126, 3129, 3485, 3537, 3698
Zero-point energy: 1195.0 kJ/mol
Entropy at 298.15 K (vibrations below 60 cm^-1 counted as 60): 724.9 J/(mol K)
Rotational constants (GHz): 0.444, 0.148, 0.142

53
C15H32N2OSSi2
H 0.55 -0.12 -4.30
C -0.57 -2.85 0.84
C -1.73 3.47 -1.37
H 0.41 4.17 0.01
H -0.28 -1.81 4.73
H 1.27 5.13 -1.15
N 1.27 -0.58 -0.70
H -0.32 3.96 -2.93
C 0.72 4.19 -1.04
H -1.39 -3.57 0.92
H -0.11 2.10 0.18
H -2.60 -2.60 -1.65
C -0.54 4.26 -1.91
H -2.23 -0.99 -2.28
H -2.64 3.73 -1.92
C 1.72 3.07 -1.31
H 2.49 -2.12 3.35
C 0.08 -0.04 -0.01
H 2.96 0.33 -1.60
H -2.48 -0.28 1.94
H 2.60 -2.62 1.67
C -0.10 1.38 -0.64
H -3.45 -1.56 1.20
H -1.90 3.71 -0.32
S -1.65 1.67 -1.53
C -2.78 -0.73 0.99
H 2.43 3.06 -0.48
C 1.18 1.64 -1.49
C -1.83 -1.83 -1.72
H 2.29 3.32 -2.21
C 0.95 1.37 -2.99
H -3.32 0.02 0.42
H 0.98 -5.15 2.52
C 1.99 -2.06 2.38
H 0.90 -4.51 4.17
H 0.78 -0.63 -2.63
H -0.87 5.31 -1.94
H 0.15 -3.30 0.14
C 2.14 0.58 -0.92
H 1.99 -1.01 2.08
H -0.71 -0.67 3.45
H -0.58 -4.96 3.32
Si -1.31 -1.34 0.01
N 0.75 0.08 -3.34
C -0.71 -1.73 3.73
H -0.98 -2.25 -2.27
Si 0.26 -2.77 2.52
H 2.56 0.95 0.02
O 0.96 2.27 -3.82
H 0.32 0.15 1.05
H -1.75 -2.05 3.79
H 1.72 -1.29 -0.14
C 0.40 -4.51 3.19

C[Si](C)(C)C[Si](C)(C)[C@H]1NC[C@@]2(C(N)=O)CCCCS[C@H]12, C15H32N2OSSi2:

Harmonic vibrations (cm^-1): 23, 26, 32, 59, 73, 80, 103, 114, 118, 133, 143, 147, 152, 164, 171, 174, 181, 192, 200, 202, 212, 216, 229, 242, 245, 258, 281, 305, 308, 318, 346, 370, 396, 410, 421, 457, 463, 542, 555, 594, 600, 606, 631, 665, 675, 685, 690, 694, 700, 702, 713, 726, 739, 765, 768, 774, 789, 806, 813, 827, 835, 847, 856, 863, 864, 884, 885, 904, 946, 963, 988, 1004, 1013, 1050, 1061, 1066, 1086, 1110, 1119, 1135, 1148, 1177, 1191, 1197, 1235, 1243, 1260, 1286, 1287, 1288, 1291, 1294, 1299, 1300, 1316, 1323, 1340, 1353, 1377, 1394, 1397, 1404, 1413, 1433, 1450, 1456, 1459, 1459, 1461, 1466, 1466, 1471, 1473, 1475, 1478, 1479, 1490, 1504, 1518, 1618, 1741, 2979, 2995, 2997, 3008, 3020, 3023, 3024, 3024, 3025, 3026, 3027, 3031, 3033, 3048, 3063, 3075, 3089, 3102, 3104, 3105, 3106, 3107, 3108, 3108, 3108, 3110, 3114, 3117, 3120, 3470, 3528, 3694
Zero-point energy: 1194.4 kJ/mol
Entropy at 298.15 K (vibrations below 60 cm^-1 counted as 60): 731.7 J/(mol K)
Rotational constants (GHz): 0.400, 0.150, 0.141

53
C15H32N2OSSi2
H 2.35 -0.22 -0.65
C 0.32 1.83 0.49
H -2.10 4.14 0.78
C -0.29 -0.20 -1.70
H 0.27 -4.80 -0.20
H 2.61 -3.54 -0.42
Si -0.16 3.00 1.86
H -1.57 -2.95 1.39
Si -0.96 1.31 -0.77
C 1.40 3.65 2.67
H -1.91 2.36 -2.80
H -0.04 -1.13 0.26
H 2.00 2.84 3.07
O 1.33 -4.20 -2.23
H -0.60 4.99 0.42
N 1.05 0.03 -2.32
C -0.00 -4.26 0.70
H 1.16 2.28 -0.06
H -0.62 1.24 3.54
H -0.15 -5.00 1.50
C 2.03 -0.74 -1.56
H 1.29 1.02 -2.35
H -3.07 1.73 0.46
H 1.82 -3.88 1.77
H -2.48 0.10 0.78
H -0.26 2.92 -2.54
H -3.28 0.46 -0.75
N 0.90 -2.43 -3.55
C 1.30 -2.02 -1.16
H -2.11 1.72 2.73
H 2.69 -2.03 0.47
H 0.73 -2.53 1.74
C -1.34 -3.56 0.51
H -1.57 3.58 -1.57
C -2.60 0.86 0.01
H -1.41 2.75 3.98
C -1.15 4.45 1.20
H -2.14 -4.29 0.41
C -1.17 2.09 3.14
C -0.09 -1.43 -0.79
S -1.51 -2.54 -0.97
H 0.83 -3.04 -4.34
H 0.73 0.93 0.97
H 1.16 4.33 3.49
H 0.89 -1.42 -3.64
C 1.18 -3.00 -2.36
H 2.92 -0.93 -2.17
C -1.20 2.67 -2.03
C 1.14 -3.33 1.12
H 2.01 4.20 1.95
C 2.01 -2.74 0.00
H -0.99 -0.47 -2.50
H -1.36 5.16 2.00